Isomers (computed, isolated molecules, 298.15 K):

C9H16N2S (±0.2 kcal/mol):

| isomer | ΔH relative to the lowest isomer listed (kcal/mol) |
| --- | --- |
| C1C[C@H]2NCN[C@@H]3CCS[C@@]23C1 | 26.2 |
| C1C[C@H]2NCN[C@H]3CCS[C@]23C1 | 2.2 |
| C1C[C@H]2NCN[C@@H]3CCS[C@]23C1 | 1.2 |
| C1C[C@H]2NCN[C@H]3CCS[C@@]23C1 | 0.0 |

C8H9BrO (±0.5 kcal/mol):

| isomer | ΔH relative to the lowest isomer listed (kcal/mol) |
| --- | --- |
| C#C[C@H]1O[C@@H](C=C)C[C@@H]1Br | 61.2 |
| COCc1ccc(Br)cc1 | 11.6 |
| COCc1cccc(Br)c1 | 11.5 |
| CCOc1ccccc1Br | 6.2 |
| COc1cccc(CBr)c1 | 6.0 |
| CCOc1cccc(Br)c1 | 4.8 |
| Cc1cccc(OCBr)c1 | 4.2 |
| OCCc1ccc(Br)cc1 | 0.2 |
| OCc1cccc(CBr)c1 | 0.1 |
| OCCc1cccc(Br)c1 | 0.0 |

C8H14ClP (±0.2 kcal/mol):

| isomer | ΔH relative to the lowest isomer listed (kcal/mol) |
| --- | --- |
| CP(C)/C=C\[C@H]1C[C@H]1CCl | 1.2 |
| CP(C)/C=C/[C@H]1C[C@@H]1CCl | 0.7 |
| CP(C)/C=C/[C@H]1C[C@H]1CCl | 0.4 |
| CP(C)/C=C\[C@H]1C[C@@H]1CCl | 0.0 |